**Vibrations, computed (gas phase, harmonic)**

CN[C@@]12CCCCO[C@@]1(B(O)O)CS[C@H](C)C2, C11H22BNO3S:

Vibrational wavenumbers, cm⁻¹: 47, 72, 94, 111, 124, 134, 168, 201, 218, 234, 250, 265, 269, 283, 307, 316, 324, 335, 363, 373, 388, 420, 443, 473, 498, 499, 535, 558, 586, 617, 649, 672, 702, 764, 774, 813, 833, 838, 863, 922, 928, 937, 970, 978, 996, 1006, 1014, 1039, 1049, 1077, 1092, 1103, 1110, 1126, 1140, 1153, 1157, 1172, 1186, 1209, 1222, 1228, 1264, 1271, 1280, 1298, 1306, 1314, 1349, 1374, 1378, 1388, 1394, 1399, 1410, 1413, 1418, 1455, 1464, 1472, 1491, 1493, 1498, 1499, 1506, 1507, 1511, 1521, 1533, 2979, 3016, 3027, 3028, 3029, 3031, 3040, 3050, 3065, 3069, 3072, 3072, 3075, 3079, 3091, 3106, 3113, 3120, 3141, 3540, 3846, 3906
Zero-point energy: 890.7 kJ/mol
Entropy at 298.15 K (vibrations below 60 cm^-1 counted as 60): 543.9 J/(mol K)
Rotational constants (GHz): 0.593, 0.424, 0.324

CN[C@@]12CCCCO[C@]1(B(O)O)CS[C@@H](C)C2, C11H22BNO3S:

Vibrational wavenumbers, cm⁻¹: 65, 79, 97, 112, 124, 134, 156, 182, 210, 216, 254, 262, 269, 289, 306, 317, 332, 340, 357, 364, 403, 414, 456, 478, 490, 522, 551, 578, 617, 622, 630, 665, 677, 764, 777, 799, 829, 837, 850, 904, 941, 952, 965, 996, 1010, 1020, 1032, 1039, 1063, 1079, 1087, 1095, 1121, 1131, 1133, 1145, 1158, 1167, 1189, 1213, 1229, 1242, 1255, 1291, 1304, 1313, 1319, 1331, 1344, 1367, 1378, 1385, 1390, 1394, 1413, 1429, 1437, 1457, 1466, 1489, 1490, 1495, 1499, 1501, 1506, 1509, 1512, 1525, 1533, 2994, 3026, 3030, 3032, 3044, 3046, 3051, 3052, 3064, 3070, 3084, 3089, 3092, 3097, 3103, 3107, 3117, 3125, 3128, 3511, 3792, 3856
Zero-point energy: 892.3 kJ/mol
Entropy at 298.15 K (vibrations below 60 cm^-1 counted as 60): 543.3 J/(mol K)
Rotational constants (GHz): 0.501, 0.418, 0.373

CN[C@@]12CCCCO[C@]1(B(O)O)CS[C@H](C)C2, C11H22BNO3S:

Vibrational wavenumbers, cm⁻¹: 77, 81, 103, 136, 140, 149, 169, 190, 199, 239, 257, 259, 270, 282, 305, 309, 330, 349, 354, 373, 406, 433, 458, 461, 492, 501, 555, 562, 612, 645, 663, 682, 697, 773, 789, 792, 837, 856, 879, 898, 923, 955, 964, 977, 1006, 1015, 1032, 1046, 1055, 1075, 1098, 1104, 1116, 1122, 1134, 1138, 1146, 1165, 1183, 1202, 1210, 1256, 1262, 1266, 1278, 1305, 1324, 1328, 1345, 1382, 1388, 1392, 1401, 1413, 1413, 1426, 1428, 1456, 1472, 1478, 1484, 1488, 1496, 1499, 1500, 1503, 1512, 1523, 1557, 2990, 3023, 3026, 3029, 3030, 3032, 3044, 3055, 3064, 3069, 3071, 3076, 3081, 3084, 3100, 3106, 3111, 3118, 3122, 3554, 3801, 3840
Zero-point energy: 892.6 kJ/mol
Entropy at 298.15 K (vibrations below 60 cm^-1 counted as 60): 536.2 J/(mol K)
Rotational constants (GHz): 0.590, 0.403, 0.328

CC(=O)[C@H]1CC[C@@H]([N+](=O)[O-])CC1, C8H13NO3:

Vibrational wavenumbers, cm⁻¹: 13, 54, 68, 154, 164, 187, 207, 297, 302, 350, 377, 398, 452, 513, 527, 558, 669, 707, 742, 791, 805, 841, 908, 933, 939, 960, 983, 1003, 1039, 1064, 1101, 1115, 1136, 1168, 1210, 1222, 1245, 1301, 1313, 1332, 1343, 1369, 1371, 1383, 1392, 1398, 1405, 1419, 1472, 1483, 1487, 1497, 1506, 1515, 1608, 1766, 3014, 3038, 3043, 3044, 3055, 3062, 3089, 3099, 3108, 3113, 3115, 3120, 3164
Zero-point energy: 554.0 kJ/mol
Entropy at 298.15 K (vibrations below 60 cm^-1 counted as 60): 444.4 J/(mol K)
Rotational constants (GHz): 1.775, 0.566, 0.551

CC(=O)[C@H]1CC[C@H]([N+](=O)[O-])CC1, C8H13NO3:

Vibrational wavenumbers, cm⁻¹: 25, 43, 60, 114, 143, 178, 224, 230, 252, 307, 363, 410, 454, 487, 532, 585, 611, 732, 754, 806, 812, 880, 913, 919, 943, 966, 988, 1032, 1045, 1059, 1079, 1121, 1151, 1173, 1203, 1248, 1274, 1287, 1321, 1326, 1345, 1346, 1376, 1388, 1391, 1393, 1414, 1420, 1473, 1485, 1492, 1498, 1503, 1513, 1609, 1772, 3014, 3033, 3043, 3049, 3050, 3054, 3088, 3094, 3099, 3104, 3112, 3118, 3165
Zero-point energy: 553.2 kJ/mol
Entropy at 298.15 K (vibrations below 60 cm^-1 counted as 60): 453.5 J/(mol K)
Rotational constants (GHz): 2.538, 0.441, 0.420

FC[C@@H]1N[C@H]1[SiH3], C3H8FNSi:

Vibrational wavenumbers, cm⁻¹: 84, 125, 143, 202, 285, 376, 482, 598, 655, 777, 808, 918, 943, 954, 972, 997, 1002, 1055, 1071, 1152, 1159, 1227, 1262, 1291, 1324, 1391, 1482, 1520, 2237, 2260, 2264, 3064, 3121, 3132, 3147, 3493
Zero-point energy: 281.0 kJ/mol
Entropy at 298.15 K (vibrations below 60 cm^-1 counted as 60): 355.5 J/(mol K)
Rotational constants (GHz): 5.651, 1.485, 1.265